Enthalpies of isomers, computed (gas phase, 298.15 K, machine-learned potential, ±1.3 kJ/mol)

**C16H22F2N2O2**

isomer	enthalpy above the lowest of these (kJ/mol)
OCC[C@@H]1CCCN[C@@H](C(F)F)[C@@]1(O)/N=C\c1ccccc1	44
OCC[C@@H]1CCCN[C@H](C(F)F)[C@@]1(O)/N=C\c1ccccc1	39
OCC[C@@H]1CCCN[C@H](C(F)F)[C@@]1(O)/N=C/c1ccccc1	7
OCC[C@@H]1CCCN[C@@H](C(F)F)[C@]1(O)/N=C/c1ccccc1	0

**C16H17F3N2OS**

isomer	enthalpy above the lowest of these (kJ/mol)
FC(F)(F)O[C@@H]1CCS[C@H](CNc2nccc3ccccc23)C1	2
FC(F)(F)O[C@@H]1CCS[C@@H](CNc2nccc3ccccc23)C1	0

**C15H27NO4**

isomer	enthalpy above the lowest of these (kJ/mol)
CCO[C@@H]1CC[C@@](/C=N\O)(OC)[C@H]2CCOCCC[C@@H]12	20
CCO[C@@H]1CC[C@@](/C=N/O)(OC)[C@@H]2CCOCCC[C@@H]21	18
CCO[C@@H]1CC[C@](/C=N/O)(OC)[C@@H]2CCOCCC[C@@H]21	9
CCO[C@@H]1CC[C@@](/C=N/O)(OC)[C@H]2CCOCCC[C@@H]12	0

**C16H27NO3S2**

isomer	enthalpy above the lowest of these (kJ/mol)
CS(=O)(=O)[C@@H]1CCC[C@@H]2SCN[C@@H](C(=O)CC3CCCC3)[C@H]21	24
CS(=O)(=O)[C@@H]1CCC[C@@H]2SCN[C@@H](C(=O)CC3CCCC3)[C@@H]21	15
CS(=O)(=O)[C@@H]1CCC[C@@H]2SCN[C@H](C(=O)CC3CCCC3)[C@@H]21	11
CS(=O)(=O)[C@@H]1CCC[C@@H]2SCN[C@H](C(=O)CC3CCCC3)[C@H]21	0